Conformers, calculated (gas phase, atoms numbered as in the SMILES, hydrogens last, ±0.4 kJ/mol):

**COC[C@@H]1C[C@H]1/C=C/NC(C)=O**

conformer	shape	energy above the lowest (kJ/mol)
1	C1-O2-C3-C4 178°; O2-C3-C4-C5 151°; C5-C6-C7-C8 -25°; C7-C8-N9-C10 180°; C8-N9-C10-C11 -178°	0.0
2	C1-O2-C3-C4 178°; O2-C3-C4-C5 36°; C5-C6-C7-C8 97°; C7-C8-N9-C10 179°; C8-N9-C10-C11 178°	2.0
3	C1-O2-C3-C4 67°; O2-C3-C4-C5 146°; C5-C6-C7-C8 98°; C7-C8-N9-C10 179°; C8-N9-C10-C11 179°	3.4
4	C1-O2-C3-C4 179°; O2-C3-C4-C5 154°; C5-C6-C7-C8 106°; C7-C8-N9-C10 -180°; C8-N9-C10-C11 -1°	5.0
5	C1-O2-C3-C4 180°; O2-C3-C4-C5 36°; C5-C6-C7-C8 39°; C7-C8-N9-C10 180°; C8-N9-C10-C11 -178°	6.2

**COC[C@@H]1C[C@@H]1/C=C\P(C)C**

conformer	shape	energy above the lowest (kJ/mol)
1	C1-O2-C3-C4 -178°; O2-C3-C4-C5 -88°; C5-C6-C7-C8 170°; C7-C8-P9-C10 73°	0.0
2	C1-O2-C3-C4 173°; O2-C3-C4-C5 14°; C5-C6-C7-C8 171°; C7-C8-P9-C10 75°	1.3
3	C1-O2-C3-C4 68°; O2-C3-C4-C5 146°; C5-C6-C7-C8 171°; C7-C8-P9-C10 102°	1.6
4	C1-O2-C3-C4 68°; O2-C3-C4-C5 -97°; C5-C6-C7-C8 171°; C7-C8-P9-C10 73°	1.7

**COC[C@@H]1C[C@H]1/C=C\P(C)C**

conformer	shape	energy above the lowest (kJ/mol)
1	C1-O2-C3-C4 -65°; O2-C3-C4-C5 161°; C5-C6-C7-C8 -154°; C7-C8-P9-C10 136°	0.0
2	C1-O2-C3-C4 179°; O2-C3-C4-C5 148°; C5-C6-C7-C8 -162°; C7-C8-P9-C10 -80°	1.3
3	C1-O2-C3-C4 66°; O2-C3-C4-C5 139°; C5-C6-C7-C8 -159°; C7-C8-P9-C10 -178°	3.9
4	C1-O2-C3-C4 179°; O2-C3-C4-C5 35°; C5-C6-C7-C8 -159°; C7-C8-P9-C10 -73°	6.1
5	C1-O2-C3-C4 -179°; O2-C3-C4-C5 42°; C5-C6-C7-C8 123°; C7-C8-P9-C10 165°	10.1

**COC[C@@H]1C[C@@H]1/C=C/[SiH3]**

conformer	shape	energy above the lowest (kJ/mol)
1	C1-O2-C3-C4 -179°; O2-C3-C4-C5 148°; C5-C6-C7-C8 15°	0.0
2	C1-O2-C3-C4 -71°; O2-C3-C4-C5 168°; C5-C6-C7-C8 148°	0.7
3	C1-O2-C3-C4 -178°; O2-C3-C4-C5 -88°; C5-C6-C7-C8 152°	0.9
4	C1-O2-C3-C4 62°; O2-C3-C4-C5 135°; C5-C6-C7-C8 143°	3.3
5	C1-O2-C3-C4 180°; O2-C3-C4-C5 160°; C5-C6-C7-C8 -116°	5.6